**Conformers, calculated (isolated molecules, atoms numbered as in the SMILES, hydrogens last, from a machine-learned potential, ±0.004 eV)**

CCO[C@]1(N)CC[C@@H]2COCC[C@H]2C1

conformer: shape | relative energy (eV)
- 1: C1-C2-O3-C4 169°; C2-O3-C4-N5 -68°; O3-C4-N5-H20 70°; O3 on C4 axial; N5 on C4 equatorial; C9 on C8 equatorial; C12 on C13 equatorial; C7 on C8 equatorial; C14 on C13 equatorial | 0.000
- 2: C1-C2-O3-C4 165°; C2-O3-C4-N5 -65°; O3-C4-N5-H20 -70°; O3 on C4 axial; N5 on C4 equatorial; C9 on C8 equatorial; C12 on C13 equatorial; C7 on C8 equatorial; C14 on C13 equatorial | 0.032
- 3: C1-C2-O3-C4 -163°; C2-O3-C4-N5 65°; O3-C4-N5-H20 -172°; O3 on C4 axial; N5 on C4 equatorial; C9 on C8 equatorial; C12 on C13 equatorial; C7 on C8 equatorial; C14 on C13 equatorial | 0.037
- 4: C1-C2-O3-C4 70°; C2-O3-C4-N5 -80°; O3-C4-N5-H20 68°; O3 on C4 axial; N5 on C4 equatorial; C9 on C8 equatorial; C12 on C13 equatorial; C7 on C8 equatorial; C14 on C13 equatorial | 0.135
- 5: C1-C2-O3-C4 170°; C2-O3-C4-N5 -68°; O3-C4-N5-H20 -50° | 0.253

CP(C)[C@H](O)[C@H](O)Cc1ccc([N+](=O)[O-])cc1

- 1: C1-P2-C4-O5 -58°; P2-C4-O5-H25 -80°; P2-C4-C6-O7 66°; C4-C6-O7-H27 169°; C4-C6-C8-C9 -178° | 0.000
- 2: C1-P2-C4-O5 -58°; P2-C4-O5-H25 58°; P2-C4-C6-O7 66°; C4-C6-O7-H27 51°; C4-C6-C8-C9 -61° | 0.007
- 3: C1-P2-C4-O5 -61°; P2-C4-O5-H25 66°; P2-C4-C6-O7 -60°; C4-C6-O7-H27 47°; C4-C6-C8-C9 53° | 0.010
- 4: C1-P2-C4-O5 -59°; P2-C4-O5-H25 64°; P2-C4-C6-O7 -59°; C4-C6-O7-H27 52°; C4-C6-C8-C9 -173° | 0.050